# Calculated geometry (gas phase, Å, at the energy minimum)

45
C12H22FNO7S2
H -4.543 2.297 -1.572
C 2.068 -1.781 1.823
F -4.432 1.251 0.159
S -3.065 0.539 -1.927
C -2.184 -0.527 -0.799
H -1.539 -1.616 -2.676
H 4.159 0.906 1.774
O -0.211 -1.270 -1.107
H 0.400 2.838 1.365
H 2.224 -2.846 1.660
C -0.776 -0.333 -0.174
H -1.396 1.552 1.286
H -1.450 -3.916 -2.851
H -3.026 2.492 -0.593
H 1.277 0.653 -1.731
C -0.002 0.988 -0.046
H 1.914 -1.317 -0.266
H -2.938 -0.885 -0.102
O -1.925 -2.885 -1.116
H 0.840 3.291 -0.863
H -0.182 1.563 -2.087
H 3.544 -1.175 0.389
O 0.941 0.873 1.020
C 2.318 0.521 0.771
N -0.997 1.939 0.431
H -0.197 -3.937 -1.581
H 2.658 1.039 -0.123
C 3.095 1.067 1.960
H 1.010 -1.629 2.040
C 2.489 -0.983 0.598
H 1.658 0.593 3.505
O -2.183 1.206 -2.837
S 3.034 -1.358 3.291
H 3.301 0.833 4.098
O -4.109 -0.300 -2.431
H 2.929 2.146 2.013
C -1.514 -1.663 -1.584
C 0.621 1.440 -1.364
H -1.694 -4.876 -1.373
O -0.361 3.146 0.846
C -1.269 -3.963 -1.775
H -0.791 -0.763 0.832
C -3.810 1.819 -0.922
C 2.710 0.420 3.282
O 1.404 2.609 -1.241

Structure: CO[C@@H]1O[C@@H]([C@@](CO)(NO)OC2CCSCC2)[C@H]1S(=O)(=O)CF

45
C12H22FNO7S2
C 2.514 -0.622 0.916
H -2.647 3.301 1.057
O -1.641 -1.513 1.930
H 1.857 0.077 0.411
H -1.442 2.260 -0.873
H -3.107 -1.171 0.614
H -1.793 2.020 3.345
O 3.006 -3.165 0.516
H 1.916 -2.357 -2.928
H -1.215 0.011 -2.959
H 3.049 -0.554 -3.789
C -1.233 -0.869 -0.448
C -0.932 2.420 0.075
C -0.139 1.274 2.172
O -0.343 0.061 0.114
C 2.595 0.098 -3.040
O 2.253 -0.645 -1.878
C 1.470 -1.734 -2.150
O 0.118 -1.402 -2.499
H 0.882 1.584 1.937
O 0.925 -2.523 1.707
C -0.928 1.130 0.881
H -0.769 -1.929 1.972
H -1.109 -2.713 -1.464
S -0.768 3.965 2.383
O -1.668 0.580 -2.329
H -0.110 0.306 2.671
H -0.211 2.381 4.028
H -2.227 -2.652 0.305
C -2.109 -1.610 0.617
H -2.893 0.216 -0.891
N -2.218 -0.349 -1.391
F 3.791 -0.516 0.469
H 2.486 -0.513 2.000
C -0.421 -1.896 -1.247
C -0.769 2.306 3.096
C -1.607 3.553 0.838
H 0.101 2.692 -0.154
H -1.608 4.467 0.246
H 1.008 -3.522 -0.995
C 0.984 -2.438 -0.881
H 1.712 0.581 -3.458
S 1.883 -2.294 0.654
H -1.955 0.859 1.146
H 3.313 0.848 -2.728

Structure: CO[C@@H]1O[C@H]([C@](CO)(NO)OC2CCSCC2)[C@@H]1S(=O)(=O)CF

29
C16H11FS
C -0.837 -1.720 -3.238
C -0.143 0.308 3.769
S 0.383 0.646 -0.222
H 1.848 0.227 -2.552
C 0.467 -1.329 -5.193
C -0.078 0.915 2.510
C -0.009 1.062 4.926
F 0.670 -1.516 -6.508
C -0.178 -0.761 -1.045
H -1.235 -2.553 -0.469
C 0.139 2.294 2.444
H -1.705 -2.155 -2.763
H -1.326 -1.626 1.975
C 1.144 -0.362 -3.124
C 0.285 3.045 3.603
H 0.179 2.784 1.480
H 2.206 -0.105 -4.986
H 0.319 3.019 5.750
C -0.853 -1.108 1.156
C 1.359 -0.547 -4.483
C -0.819 -1.603 -0.171
C 0.208 2.434 4.849
H -1.307 -2.517 -5.188
C -0.238 0.110 1.296
C 0.047 -0.944 -2.481
H 0.451 4.111 3.531
C -0.629 -1.923 -4.595
H -0.284 -0.762 3.839
H -0.062 0.575 5.890

Structure: Fc1ccc(-c2ccc(-c3ccccc3)s2)cc1